# Geometry and vibrations of CO[SiH2]OCS, C2H8O2SSi, calculated (isolated molecules, Å, at the energy minimum)

14
CO[SiH2]OCS C2H8O2SSi
H 0.573 0.185 -2.771
C -1.267 1.762 0.159
O 0.443 -1.281 -0.781
H -1.847 1.094 0.792
H 1.590 0.949 -0.654
H 1.022 -2.793 0.421
H -1.869 2.631 -0.097
C 1.007 -1.708 0.426
S 0.138 -1.131 1.909
O -0.908 1.109 -1.046
H -0.386 2.088 0.714
Si 0.452 0.273 -1.316
H -0.975 -1.842 1.700
H 2.026 -1.338 0.546

Vibrational wavenumbers, cm⁻¹: 32, 50, 103, 122, 198, 239, 282, 310, 410, 687, 698, 738, 803, 809, 828, 950, 959, 1063, 1130, 1159, 1194, 1230, 1299, 1361, 1495, 1498, 1505, 1516, 2224, 2322, 2704, 3030, 3051, 3107, 3132, 3138
Zero-point energy: 271.4 kJ/mol
Entropy at 298.15 K (vibrations below 60 cm^-1 counted as 60): 393.3 J/(mol K)
Rotational constants (GHz): 3.185, 1.611, 1.140